Computed conformers (gas phase, atoms numbered as in the SMILES, hydrogens last, ±0.4 kJ/mol):

CC[C@H]1CCC[C@H]2C[C@H](S(C)(=O)=O)N[C@H]12

| conformer | shape | energy above the lowest (kJ/mol) |
| --- | --- | --- |
| 1 | C1-C2-C3-C4 63°; C8-C9-S10-C11 -167°; C2 on C3 equatorial; C8 on C7 equatorial; N14 on C15 equatorial | 0.0 |
| 2 | C1-C2-C3-C4 -66°; C8-C9-S10-C11 -166°; C2 on C3 equatorial; C8 on C7 equatorial; N14 on C15 equatorial | 2.9 |
| 3 | C1-C2-C3-C4 154°; C8-C9-S10-C11 -62°; C2 on C3 equatorial; C8 on C7 equatorial; N14 on C15 equatorial | 4.8 |
| 4 | C1-C2-C3-C4 64°; C8-C9-S10-C11 175°; C2 on C3 equatorial; C8 on C7 equatorial; N14 on C15 equatorial | 6.1 |
| 5 | C1-C2-C3-C4 64°; C8-C9-S10-C11 85°; C2 on C3 equatorial; C8 on C7 equatorial; N14 on C15 equatorial | 12.9 |

CC[C@H]1CCC[C@H]2C[C@H](S(C)(=O)=O)N[C@@H]12

| conformer | shape | energy above the lowest (kJ/mol) |
| --- | --- | --- |
| 1 | C1-C2-C3-C4 178°; C8-C9-S10-C11 71°; C2 on C3 equatorial; C8 on C7 equatorial; N14 on C15 axial | 0.0 |
| 2 | C1-C2-C3-C4 66°; C8-C9-S10-C11 71°; C2 on C3 equatorial; C8 on C7 equatorial; N14 on C15 axial | 1.9 |
| 3 | C1-C2-C3-C4 178°; C8-C9-S10-C11 173°; C2 on C3 equatorial; C8 on C7 equatorial; N14 on C15 axial | 2.2 |
| 4 | C1-C2-C3-C4 65°; C8-C9-S10-C11 174°; C2 on C3 equatorial; C8 on C7 equatorial; N14 on C15 axial | 4.3 |
| 5 | C1-C2-C3-C4 178°; C8-C9-S10-C11 -57°; C2 on C3 equatorial; C8 on C7 equatorial; N14 on C15 axial | 4.5 |

CO[C@](O)(CF)c1ccncc1

| conformer | shape | energy above the lowest (kJ/mol) |
| --- | --- | --- |
| 1 | C1-O2-C3-O4 -56°; O2-C3-O4-H16 -69°; O2-C3-C5-F6 71°; O2-C3-C7-C8 40° | 0.0 |
| 2 | C1-O2-C3-O4 -65°; O2-C3-O4-H16 -51°; O2-C3-C5-F6 -63°; O2-C3-C7-C8 45° | 9.3 |
| 3 | C1-O2-C3-O4 -52°; O2-C3-O4-H16 93°; O2-C3-C5-F6 -173°; O2-C3-C7-C8 -159° | 12.9 |
| 4 | C1-O2-C3-O4 60°; O2-C3-O4-H16 -91°; O2-C3-C5-F6 81°; O2-C3-C7-C8 38° | 13.4 |
| 5 | C1-O2-C3-O4 57°; O2-C3-O4-H16 72°; O2-C3-C5-F6 -172°; O2-C3-C7-C8 -159° | 14.7 |

CSc1ccc([C@H](C)[C@H](F)OC#N)nc1

| conformer | shape | energy above the lowest (kJ/mol) |
| --- | --- | --- |
| 1 | C1-S2-C3-C4 -179°; C5-C6-C7-C8 -113°; C6-C7-C9-F10 -62°; C7-C9-O11-C12 52° | 0.0 |
| 2 | C1-S2-C3-C4 -179°; C5-C6-C7-C8 -114°; C6-C7-C9-F10 -60°; C7-C9-O11-C12 -167° | 1.8 |
| 3 | C1-S2-C3-C4 -3°; C5-C6-C7-C8 -116°; C6-C7-C9-F10 -60°; C7-C9-O11-C12 -167° | 2.0 |
| 4 | C1-S2-C3-C4 125°; C5-C6-C7-C8 7°; C6-C7-C9-F10 -173°; C7-C9-O11-C12 -163° | 6.8 |

C/N=C(\COc1ccccc1)C(F)F

| conformer | shape | energy above the lowest (kJ/mol) |
| --- | --- | --- |
| 1 | N2-C3-C4-O5 -32°; C3-C4-O5-C6 -67°; C4-O5-C6-C7 174°; N2-C3-C12-F13 -122° | 0.0 |
| 2 | N2-C3-C4-O5 -60°; C3-C4-O5-C6 177°; C4-O5-C6-C7 -177°; N2-C3-C12-F13 -121° | 1.3 |
| 3 | N2-C3-C4-O5 151°; C3-C4-O5-C6 -78°; C4-O5-C6-C7 -174°; N2-C3-C12-F13 -113° | 10.8 |

C=C(C)CNC(=O)C[N+](=O)[O-]

| conformer | shape | energy above the lowest (kJ/mol) |
| --- | --- | --- |
| 1 | C1-C2-C4-N5 -120°; C2-C4-N5-C6 -102°; C4-N5-C6-O7 -1°; N5-C6-C8-N9 28°; C6-C8-N9-O10 -68°; hydrogen bond N5-H···O10 2.08 Å | 0.0 |
| 2 | C1-C2-C4-N5 -119°; C2-C4-N5-C6 -105°; C4-N5-C6-O7 -3°; N5-C6-C8-N9 -36°; C6-C8-N9-O10 69°; hydrogen bond N5-H···O10 2.08 Å | 0.1 |
| 3 | C1-C2-C4-N5 2°; C2-C4-N5-C6 -106°; C4-N5-C6-O7 -5°; N5-C6-C8-N9 -40°; C6-C8-N9-O10 -112°; hydrogen bond N5-H···O11 2.07 Å | 1.3 |